Computed proton affinities (isolated molecules, 298.15 K, machine-learned potential, ±2 kJ/mol)

**CCN(C)C=CCF**

ion formed: atom | proton affinity (kJ/mol)
CC[NH+](C)C=CCF: N | 922

**CC(=O)Oc1cc2ccc(C)cc2o1**

CC(=[OH+])Oc1cc2ccc(C)cc2o1: O | 826

**CC(=O)OCNc1cccc(C#N)c1**

CC(=O)OC[NH2+]c1cccc(C#N)c1: N | 865
CC(=[OH+])OCNc1cccc(C#N)c1: O | 828
CC(=O)OCNc1cccc(C#[NH+])c1: N | 827

**CN(C)C=COCC(F)(F)F**

C[NH+](C)C=COCC(F)(F)F: N | 942

**CCCN(C)C(=O)CCc1ccccc1**

CCCN(C)C(=[OH+])CCc1ccccc1: O | 946

**CC(=O)CC=CCC(F)(F)F**

CC(=[OH+])CC=CCC(F)(F)F: O | 840